Bond strengths, calculated (gas phase, 298.15 K, ±2 kJ/mol)

O=CC1CCN(C(F)(F)F)C(=O)C1:

bond: radicals formed, bond dissociation enthalpy (kJ/mol)
- C-C: [CH]=O + O=C1C[CH]CCN1C(F)(F)F, 341.1
- C-H: O=C[C]1CCN(C(F)(F)F)C(=O)C1 + [H], 366.3
- C-H: O=[C]C1CCN(C(F)(F)F)C(=O)C1 + [H], 375.8
- C-H: O=CC1[CH]C(=O)N(C(F)(F)F)CC1 + [H], 390.3
- C-H: O=CC1C[CH]N(C(F)(F)F)C(=O)C1 + [H], 395.9
- C-N: O=CC1CC[N]C(=O)C1 + F[C](F)F, 413.0
- C-H: O=CC1[CH]CN(C(F)(F)F)C(=O)C1 + [H], 418.2
- C-F: O=CC1CCN([C](F)F)C(=O)C1 + [F], 520.0

CS(=O)(=O)C1CC([N+](=O)[O-])OC1=O:

- C-N: CS(=O)(=O)C1C[CH]OC1=O + O=[N+][O-], 244.4
- C-S: C[S](=O)=O + O=C1[CH]CC([N+](=O)[O-])O1, 270.0
- C-S: [CH3] + O=C1OC([N+](=O)[O-])CC1[S](=O)=O, 316.8
- C-H: CS(=O)(=O)[C]1CC([N+](=O)[O-])OC1=O + [H], 408.5
- C-H: CS(=O)(=O)C1C[C]([N+](=O)[O-])OC1=O + [H], 411.1
- C-H: CS(=O)(=O)C1[CH]C([N+](=O)[O-])OC1=O + [H], 420.2
- C-H: [CH2]S(=O)(=O)C1CC([N+](=O)[O-])OC1=O + [H], 439.0

Oc1ccc2c(O)c[nH]c2c1:

- O-H: [O]c1c[nH]c2cc(O)ccc12 + [H], 309.2
- O-H: [O]c1ccc2c(O)c[nH]c2c1 + [H], 340.9
- N-H: OC1=C[N]c2cc(O)ccc21 + [H], 344.1
- C-O: [OH] + Oc1c[nH]c2c[c]ccc12, 464.1
- C-H: Oc1ccc2c(O)[c][nH]c2c1 + [H], 464.4
- C-O: Oc1ccc2[c]c[nH]c2c1 + [OH], 471.6
- C-H: Oc1c[c]c2c(O)c[nH]c2c1 + [H], 471.9
- C-H: Oc1[c]cc2c(O)c[nH]c2c1 + [H], 475.6
- C-H: Oc1[c]c2[nH]cc(O)c2cc1 + [H], 480.1

Cc1ccc(C=CCO)cc1:

- C-O: [CH2]C=Cc1ccc(C)cc1 + [OH], 313.2
- C-H: Cc1ccc(C=C[CH]O)cc1 + [H], 319.9
- C-H: [CH2]c1ccc(C=CCO)cc1 + [H], 368.4
- C-C: [CH]=Cc1ccc(C)cc1 + [CH2]O, 409.3
- C-C: [CH3] + OCC=Cc1cc[c]cc1, 433.4
- C-H: Cc1ccc([C]=CCO)cc1 + [H], 434.6
- O-H: Cc1ccc(C=CC[O])cc1 + [H], 442.1
- C-H: Cc1ccc(C=[C]CO)cc1 + [H], 458.0
- C-H: Cc1[c]cc(C=CCO)cc1 + [H], 470.4
- C-H: Cc1c[c]c(C=CCO)cc1 + [H], 471.7
- C-C: Cc1cc[c]cc1 + [CH]=CCO, 490.0

CS(=O)(=O)C1COC1=O:

- C-S: C[S](=O)=O + O=C1[CH]CO1, 285.9
- C-S: [CH3] + O=C1OCC1[S](=O)=O, 315.6
- C-H: CS(=O)(=O)[C]1COC1=O + [H], 427.1
- C-H: CS(=O)(=O)C1[CH]OC1=O + [H], 428.4
- C-H: [CH2]S(=O)(=O)C1COC1=O + [H], 438.2

Sc1c[nH]c2ccccc12:

- S-H: [S]c1c[nH]c2ccccc12 + [H], 312.7
- N-H: SC1=C[N]c2ccccc21 + [H], 363.3
- C-S: [SH] + [c]1c[nH]c2ccccc12, 399.2
- C-H: Sc1c[nH]c2c[c]ccc12 + [H], 472.7
- C-H: Sc1c[nH]c2cc[c]cc12 + [H], 473.1
- C-H: Sc1c[nH]c2[c]cccc12 + [H], 474.7
- C-H: Sc1c[nH]c2ccc[c]c12 + [H], 476.7
- C-H: Sc1[c][nH]c2ccccc12 + [H], 496.4

COc1cc[nH]c1F:

- C-O: [CH3] + [O]c1cc[nH]c1F, 229.8
- N-H: COC1=C(F)[N]C=C1 + [H], 324.5
- C-H: [CH2]Oc1cc[nH]c1F + [H], 405.3
- C-O: C[O] + Fc1[c]cc[nH]1, 427.4
- C-H: COc1c[c][nH]c1F + [H], 498.8
- C-H: COc1[c]c[nH]c1F + [H], 500.1
- C-F: COc1[c][nH]cc1 + [F], 516.1

C#Cc1nc(C(N)=O)cs1:

- C-N: C#Cc1nc([C]=O)cs1 + [NH2], 436.2
- C-C: C#Cc1n[c]cs1 + N[C]=O, 444.8
- N-H: C#Cc1nc(C([NH])=O)cs1 + [H], 487.1
- C-H: C#Cc1nc(C(N)=O)[c]s1 + [H], 503.9
- C-H: [C]#Cc1nc(C(N)=O)cs1 + [H], 549.6
- C-C: [C]#C + NC(=O)c1cs[c]n1, 575.0